# Calculated conformers (isolated molecules, atoms numbered as in the SMILES, hydrogens last, ±0.4 kJ/mol)

## c1nc2c([nH]1)[C@H]1CCCC[C@H]1CC2

conformer: shape, energy above the lowest (kJ/mol)
1: C4 on C6 axial; C12 on C11 equatorial, 0.00
2: C4 on C6 equatorial; C12 on C11 axial, 1.73
3: differs in other angles, 18.62

## c1nc2c([nH]1)[C@H]1CCCC[C@@H]1NC2

1: C4 on C6 equatorial; N12 on C11 equatorial, 0.00
2: differs in other angles, 22.37

## c1nc2c([nH]1)[C@H]1CCCCC[C@H]1CCC2

1: differs in other angles, 0.00
2: differs in other angles, 0.65
3: differs in other angles, 3.65
4: differs in other angles, 6.31

## c1nc2c([nH]1)[C@H]1NCSCC[C@H]21

1: differs in other angles, 0.00
2: differs in other angles, 6.79
3: differs in other angles, 20.06

## c1nc2c([nH]1)[C@H]1NCSCC[C@@H]21

1: differs in other angles, 0.00
2: differs in other angles, 12.64

## c1nc2c([nH]1)[C@H]1SCCC[C@H]1C2

1: C4 on C6 axial; C12 on C11 equatorial, 0.00
2: C4 on C6 equatorial; C12 on C11 axial, 1.75
3: differs in other angles, 7.80
4: differs in other angles, 10.43